Geometry, computed (isolated molecules, Å, at the energy minimum):

17
C7H6N2O2
C 1.883 -1.427 0.260
O -2.658 -1.906 1.095
C -1.128 2.352 -0.717
O 1.231 2.473 -1.095
N 0.821 -2.126 0.675
N -0.580 -0.261 0.179
C 1.770 -0.129 -0.208
C -0.353 -1.501 0.610
C -1.525 -2.312 1.085
H -1.764 1.710 -1.325
C 0.490 0.418 -0.228
C 0.275 1.830 -0.721
H -1.249 -3.321 1.427
H 2.616 0.449 -0.544
H 2.840 -1.929 0.309
H -1.132 3.368 -1.095
H -1.535 2.313 0.293
SMILES: CC(=O)c1ccnc(C=O)n1

20
C7H9N3O
H -0.753 2.959 -0.023
H 0.653 -0.252 -3.050
C -0.226 -2.161 1.096
O 0.462 2.724 -2.211
C 1.319 0.571 -2.792
C 0.015 1.045 -0.627
N 0.166 -0.251 -0.350
H 0.535 -2.182 2.976
H 0.702 -2.510 0.647
H -1.076 -2.108 2.929
N -1.026 0.065 1.682
C -1.163 1.360 1.386
N -0.276 -2.546 2.492
H -1.033 -2.670 0.563
H 1.670 1.076 -3.685
H 2.152 0.132 -2.245
C -0.362 -0.684 0.800
C -0.652 1.915 0.226
C 0.598 1.555 -1.922
H -1.703 1.961 2.106
SMILES: CC(=O)c1ccnc(CN)n1

17
C6H7N3O
N -0.677 0.012 0.151
C -0.202 -2.280 -1.410
O 2.062 -1.523 -1.437
H 1.926 2.529 1.307
H -0.981 -1.738 -1.943
C 0.597 -0.153 -0.203
C 1.209 1.794 0.964
N -0.052 1.995 1.337
C 1.605 0.720 0.182
H -0.659 -2.666 -0.501
H -2.471 2.145 1.689
C -0.938 1.083 0.912
N -2.226 1.244 1.323
C 0.922 -1.350 -1.062
H 0.186 -3.090 -2.019
H -2.926 0.722 0.833
H 2.625 0.557 -0.123
SMILES: CC(=O)c1ccnc(N)n1

28
C13H12N2O
C 1.537 -1.137 1.140
C 2.453 -2.125 0.801
H 1.312 2.261 1.221
C 1.845 0.209 0.930
C -3.306 -0.849 -0.040
H -4.989 -0.028 -1.071
H 0.324 2.825 -0.988
H 3.326 1.586 0.216
C 3.996 -0.445 0.038
C -4.433 -0.964 -1.026
H -4.041 -1.139 -2.026
C 3.684 -1.782 0.248
N -1.261 0.310 0.564
H 4.951 -0.170 -0.387
H 0.455 1.131 2.279
C 3.078 0.545 0.378
N -2.453 0.980 -1.389
C -0.330 1.234 0.322
H -5.081 -1.779 -0.720
H -1.662 2.531 -2.489
H 2.205 -3.164 0.967
H 4.394 -2.553 -0.015
C -2.267 0.225 -0.305
C 0.836 1.283 1.269
C -0.427 2.075 -0.785
O -3.201 -1.569 0.925
H 0.574 -1.402 1.555
C -1.521 1.909 -1.615
SMILES: CC(=O)c1nccc(Cc2ccccc2)n1